Computed acidities (gas phase, 298.15 K, machine-learned potential, ±0.5 kcal/mol)

**C#CC(C)CCC(=O)O**

| ion formed | atom | deprotonation enthalpy (kcal/mol) |
| --- | --- | --- |
| C#CC(C)CCC(=O)[O-] | O | 343.0 |
| C#CC(C)C[CH-]C(=O)O | C | 364.3 |
| [C-]#CC(C)CCC(=O)O | C | 375.4 |

**O=c1cc(OC(F)(F)F)[nH]c(=O)[nH]1**

| ion formed | atom | deprotonation enthalpy (kcal/mol) |
| --- | --- | --- |
| O=c1cc(OC(F)(F)F)[n-]c(=O)[nH]1 | N | 319.5 |
| O=c1cc(OC(F)(F)F)[nH]c(=O)[n-]1 | N | 338.7 |

**CC(C)(C)C1CC(Br)C(=O)O1**

| ion formed | atom | deprotonation enthalpy (kcal/mol) |
| --- | --- | --- |
| CC(C)(C)C1C[C-](Br)C(=O)O1 | C | 357.9 |